Computed bonds broken and formed (isolated molecules, 298.15 K, bond dissociation enthalpies in kJ/mol, machine-learned potential, ±2 kJ/mol):

CS(=O)(=O)C1CCC=C1C#N + ammonia, N -> N#CN + CS(=O)(=O)C1C=CCC1
Broken: C-C in CS(=O)(=O)C1CCC=C1C#N 570.5, N-H in ammonia, N 448.6
Formed: C-N in N#CN 489.3, C-H in CS(=O)(=O)C1C=CCC1 481.2
ΔH = 1019.1 - 970.5 = 48.6 kJ/mol